Molecules in contact (computed, isolated molecules, best geometry found, against the relaxed molecules far apart, from a machine-learned potential, ±0.1 kcal/mol):

pair: interaction energy (kcal/mol) | closest contact
- ClC(Cl)Cl (chloroform) with CCCC (butane): -2.7 | H···H 2.19 Å
- CC#CCl with CSC (dimethyl sulfide): -3.6 | C···H 2.85 Å
- CC#N (acetonitrile) with CF (fluoromethane): -3.8 | H···F 2.45 Å
- O=C([SiH3])C1CC1 with CBr (bromomethane): -5.1 | O···H 2.30 Å
- [C-]#[N+]CC#C with CN (methylamine): -5.6 | H···N 2.34 Å
- O/C=C/CO with COC (dimethyl ether): -6.1 | H···O 1.81 Å
- C#C/C=C(/C)O with CN (methylamine): -7.3 | H···N 1.88 Å
- C#C[C@@H](C)O with CNC (dimethylamine): -9.1 | H···N 1.85 Å